Calculated tautomeric equilibria (gas phase, 298.15 K, machine-learned potential, ±0.5 kcal/mol):

{"tautomer_a": "C=C(O)Oc1cc(P(C)C)no1", "tautomer_b": "CC(=O)Oc1cc(P(C)C)no1", "delta_h_a_to_b_kcal_per_mol": -26.0, "delta_g_a_to_b_kcal_per_mol": -26.3}
{"tautomer_a": "C=C(O)Oc1ccno1", "tautomer_b": "CC(=O)Oc1ccno1", "delta_h_a_to_b_kcal_per_mol": -26.4, "delta_g_a_to_b_kcal_per_mol": -26.6}